**Conformers of C(=CCc1ccccc1)=Cc1cccs1 (computed, gas phase, atoms numbered as in the SMILES, hydrogens last, ±0.1 kcal/mol)**

{"conformer": "1", "shape": "C1-C2-C3-C4 117°; C2-C3-C4-C5 113°; C1-C10-C11-C12 -180°", "relative_energy_kcal_per_mol": 0.00}
{"conformer": "2", "shape": "C1-C2-C3-C4 116°; C2-C3-C4-C5 -73°; C1-C10-C11-C12 -179°", "relative_energy_kcal_per_mol": 0.02}
{"conformer": "3", "shape": "C1-C2-C3-C4 122°; C2-C3-C4-C5 99°; C1-C10-C11-C12 179°", "relative_energy_kcal_per_mol": 0.68}
{"conformer": "4", "shape": "C1-C2-C3-C4 109°; C2-C3-C4-C5 101°; C1-C10-C11-C12 -2°", "relative_energy_kcal_per_mol": 0.98}